**Vibrations of c1ccc(O[N@@]2C[C@@H]2C2CCC2)cc1, C12H15NO, calculated (gas phase, harmonic)**

Vibrational wavenumbers, cm⁻¹: 31, 43, 65, 81, 125, 173, 214, 271, 305, 368, 391, 418, 449, 502, 522, 607, 621, 637, 702, 762, 763, 781, 815, 836, 859, 886, 898, 902, 923, 940, 961, 978, 992, 995, 1001, 1015, 1045, 1059, 1092, 1101, 1114, 1124, 1163, 1170, 1185, 1207, 1216, 1237, 1256, 1259, 1262, 1263, 1276, 1288, 1325, 1334, 1352, 1449, 1482, 1490, 1490, 1494, 1518, 1526, 1640, 1648, 3056, 3057, 3065, 3071, 3116, 3119, 3136, 3143, 3156, 3182, 3189, 3203, 3211, 3238, 3244
Zero-point energy: 646.5 kJ/mol
Entropy at 298.15 K (vibrations below 60 cm^-1 counted as 60): 465.0 J/(mol K)
Rotational constants (GHz): 1.306, 0.402, 0.327